Geometry (calculated, isolated molecules, Å, at the energy minimum)

C=CN(/C(=N/O)NO)S(=O)(=O)c1cnccc1SC, C9H12N4O4S2:

31
C=CN(/C(=N/O)NO)S(=O)(=O)c1cnccc1SC
C 0.6098 -3.0254 1.7899
H 0.6690 -3.6616 2.6639
H -2.9601 -0.9770 1.9570
C -3.3320 -1.4024 1.0281
C -0.6247 -2.5363 1.3877
H -4.2611 -0.9078 0.7556
N 2.3639 1.7272 -0.2556
H 0.8126 2.2065 2.8300
H -1.5025 -2.8023 1.9543
C 0.5076 -1.4490 -0.3901
H -0.5071 3.6442 -0.5199
H 2.8656 1.4307 -2.0321
H -3.5199 -2.4673 1.1377
C -1.0411 3.1429 -1.3116
O 2.6900 2.2354 -1.5259
S 0.6061 -0.3913 -1.7829
N 1.7653 -2.7728 1.1722
N 0.4355 1.6065 1.1023
O -0.4307 -0.6828 -2.7139
H 2.6217 -1.7593 -0.4090
O 1.3545 2.1218 2.0436
C 1.6954 -1.9875 0.0988
C -0.7112 -1.7190 0.2595
C 1.0152 1.5345 -0.0389
H 2.8049 2.2926 0.4549
S -2.2122 -1.0586 -0.3351
H -1.3147 1.3949 -2.4745
O 1.9691 -0.3898 -2.2153
H -1.8333 3.6714 -1.8162
N 0.2392 1.0852 -1.1260
C -0.7746 1.8961 -1.6883

Rotational constants (GHz): 0.431, 0.300, 0.272

C=C/C=C(/O)C(=O)Br, C5H5BrO2:

13
C=C/C=C(/O)C(=O)Br
H -1.7230 -0.0178 0.4349
O -1.2362 -1.5192 -1.1696
H -0.4032 2.1169 2.2036
C -1.1863 1.4943 1.7919
C -0.9274 0.5932 0.8316
C 0.8407 -0.4303 -0.6446
O 2.1517 -0.4191 -0.9756
H 1.1798 1.0566 0.7364
Br 0.8465 -2.4863 -2.6997
C -0.0750 -1.3653 -1.3303
H 2.3089 -1.0697 -1.6724
C 0.4084 0.4231 0.3130
H -2.1848 1.6236 2.1809

Rotational constants (GHz): 3.813, 0.653, 0.557

C=C/C=C(\O)C(=O)Br, C5H5BrO2:

13
C=C/C=C(\O)C(=O)Br
H -2.7223 -0.3979 -0.1365
C 0.6561 1.3143 -0.2712
O -2.3226 -2.3788 0.3938
C 0.3837 -0.0673 0.0493
C 1.8983 1.8184 -0.2878
C -1.1947 -1.9802 0.3900
Br 0.2599 -3.1769 0.8098
H 1.2074 -0.7242 0.2829
C -0.8606 -0.5833 0.0707
H 2.0777 2.8550 -0.5301
H 2.7567 1.2012 -0.0592
O -1.9478 0.1748 -0.2097
H -0.1918 1.9448 -0.5021

Rotational constants (GHz): 2.140, 0.808, 0.587

C=C(C)/C=C/C=C\c1cccs1, C11H12S:

24
C=C(C)/C=C/C=C\c1cccs1
H 0.5737 0.5812 -2.9204
C 0.2160 0.1082 3.6630
H -0.6750 1.2741 5.3035
C 0.5620 2.3549 0.6736
C 0.3175 1.6737 1.9375
H 0.8087 3.4071 0.7445
H -0.1074 -2.4607 -0.6705
S -0.3711 2.5545 3.2524
C -0.3167 1.1986 4.2912
H -1.7173 -1.8469 -1.0138
H -0.3067 -0.1504 -0.0816
H -0.4488 -2.7580 -4.1146
C -0.8297 -2.2873 -1.4696
H 0.3526 -0.8473 4.1451
C 0.1671 -0.0429 -2.1306
C 0.0965 0.4578 -0.8804
H 0.2720 -1.1102 -4.5472
H 1.0633 -0.3357 1.6706
C 0.5820 0.3793 2.3194
C 0.5046 1.8060 -0.5581
C -0.2603 -1.3790 -2.5192
C -0.1393 -1.7722 -3.7976
H -1.1030 -3.2478 -1.8996
H 0.7591 2.4431 -1.3974

Rotational constants (GHz): 1.975, 0.340, 0.299

C=C(C)/C=C\C=C\c1cccs1, C11H12S:

24
C=C(C)/C=C\C=C\c1cccs1
H -0.5143 -2.3521 0.8472
H 1.0771 1.6745 -1.5672
C -0.6619 1.4351 -4.2294
H -1.1770 -0.8999 -3.4106
C -0.4425 1.0539 -2.9586
H 0.3017 2.9900 -2.4511
H 0.0176 -2.8179 3.3446
C -0.6702 -0.9751 -1.4094
S 0.8641 0.6119 2.6718
H -0.5506 2.1863 -1.1321
C -0.1887 -0.5176 -0.1266
H -0.9987 -2.0094 -1.4157
C 0.8298 -1.1371 4.5373
H -1.0718 0.7476 -4.9562
C -0.1654 -1.3298 0.9503
C 0.1284 2.0296 -1.9705
C -0.7754 -0.3185 -2.5883
H 0.1619 0.4982 -0.0184
C 0.3335 -1.7858 3.3771
H -0.4352 2.4383 -4.5613
H 1.5520 0.8905 4.9936
H 0.9389 -1.6127 5.4992
C 0.2898 -0.9674 2.2736
C 1.1569 0.1674 4.3008

Rotational constants (GHz): 2.418, 0.323, 0.285

CC(=O)NC/C=N/C[N+](=O)[O-], C5H9N3O3:

20
CC(=O)NC/C=N/C[N+](=O)[O-]
H -3.0993 -1.3720 0.7070
H 2.7368 1.0096 -2.9370
C -0.3158 -0.2154 1.4194
H -0.4904 -0.1714 2.4980
N 1.1915 -0.1012 -0.4584
C 2.3704 0.0514 -2.5762
O 3.4148 0.2316 -0.4280
C 1.0938 -0.0415 0.9714
H 1.7189 -0.8070 1.4397
H 3.0555 -0.7185 -2.9221
H 0.3353 -0.1930 -0.9773
O -4.5631 0.4883 0.4699
N -1.2591 -0.3944 0.5896
H 1.3802 -0.1330 -2.9862
O -2.8389 1.7682 0.7973
H -2.6163 -0.5500 2.2260
C -2.5770 -0.5236 1.1333
H 1.4656 0.9147 1.3520
C 2.3901 0.0712 -1.0692
N -3.3930 0.6862 0.7508

Rotational constants (GHz): 2.728, 0.407, 0.383